**Reaction enthalpies from bond strengths, calculated (gas phase, 298.15 K, bond dissociation enthalpies in kcal/mol, from a machine-learned potential, ±0.5 kcal/mol)**

CCCC(=O)C=CCO + hydrogen peroxide (OO) -> CCCC(=O)C=CO + OCO: ΔH -70.2 kcal/mol
  broken: C-C in CCCC(=O)C=CCO 97.7, O-O in hydrogen peroxide (OO) 50.1
  formed: C-O in CCCC(=O)C=CO 119.3, C-O in OCO 98.7